## Electron affinities of radicals (calculated, isolated molecules, 298.15 K, ±2 kJ/mol)

{"radical": "CC(C)C[N]C(=O)CCl", "anion": "CC(C)C[N-]C(=O)CCl", "electron_affinity_kj_per_mol": 293}
{"radical": "CC(C)CNC(=O)[CH]Cl", "anion": "CC(C)CNC(=O)[CH-]Cl", "electron_affinity_kj_per_mol": 169}
{"radical": "CC([CH]C#N)=C[N+](=O)[O-]", "anion": "CC(=C[N+](=O)[O-])[CH-]C#N", "electron_affinity_kj_per_mol": 303}